Relaxed molecules, calculated positions (Å). Atoms in the order of the SMILES, hydrogens last

Positions:
C1 -0.394 2.357 3.494
O2 -0.102 2.675 2.148
C3 0.182 1.636 1.319
C4 0.489 1.979 -0.001
C5 0.792 0.990 -0.919
C6 0.798 -0.362 -0.557
C7 1.081 -1.429 -1.580
C8 -0.070 -1.610 -2.575
C9 -1.386 -1.928 -1.902
Br10 -1.327 -3.634 -0.981
Br11 -2.827 -1.926 -3.196
C12 0.491 -0.684 0.758
C13 0.185 0.300 1.701
H14 0.452 1.862 3.973
H15 -1.277 1.719 3.566
H16 -0.590 3.302 3.988
H17 0.489 3.023 -0.278
H18 1.032 1.273 -1.937
H19 1.976 -1.173 -2.150
H20 1.281 -2.376 -1.078
H21 -0.219 -0.683 -3.131
H22 0.163 -2.394 -3.295
H23 -1.657 -1.200 -1.147
H24 0.484 -1.722 1.064
H25 -0.045 0.007 2.713

Bonds of each atom but hydrogen, with their lengths:
C1: O2 1.414, H14 1.091, H15 1.092, H16 1.084
O2: C1 1.414, C3 1.359
C3: O2 1.359, C4 1.398, C13 1.390
C4: C3 1.398, C5 1.383, H17 1.080
C5: C4 1.383, C6 1.400, H18 1.084
C6: C5 1.400, C7 1.505, C12 1.388
C7: C6 1.505, C8 1.532, H19 1.092, H20 1.090
C8: C7 1.532, C9 1.512, H21 1.091, H22 1.090
C9: C8 1.512, Br10 1.940, Br11 1.937, H23 1.083
Br10: C9 1.940
Br11: C9 1.937
C12: C6 1.388, C13 1.397, H24 1.082
C13: C3 1.390, C12 1.397, H25 1.078

Aromatic bonds: C3:C4, C3:C13, C4:C5, C5:C6, C6:C12, C12:C13

SMILES: COc1ccc(CCC(Br)Br)cc1

Positions:
C1 -1.305 -1.877 0.246
C2 -0.941 -1.130 1.287
C3 0.263 -0.328 1.494
C4 0.997 0.382 0.623
C5 0.739 0.612 -0.813
O6 -0.053 0.040 -1.522
O7 1.542 1.593 -1.255
C8 1.380 1.911 -2.642
N9 -1.840 -1.153 2.471
O10 -2.805 -1.898 2.457
O11 -1.556 -0.401 3.394
H12 -2.215 -2.453 0.299
H13 -0.700 -1.892 -0.642
H14 0.590 -0.299 2.525
H15 1.858 0.906 1.008
H16 2.088 2.708 -2.841
H17 0.363 2.242 -2.835
H18 1.596 1.041 -3.255

Bonds of each atom but hydrogen, with their lengths:
C1: C2 1.332, H12 1.078, H13 1.075
C2: C1 1.332, C3 1.461, N9 1.487
C3: C2 1.461, C4 1.342, H14 1.082
C4: C3 1.342, C5 1.477, H15 1.079
C5: C4 1.477, O6 1.207, O7 1.343
O6: C5 1.207
O7: C5 1.343, C8 1.432
C8: O7 1.432, H16 1.084, H17 1.087, H18 1.086
N9: C2 1.487, O10 1.219, O11 1.224
O10: N9 1.219
O11: N9 1.224

Double bonds: C1=C2, C3=C4, C5=O6, N9=O10

SMILES: C=C(/C=C\C(=O)OC)[N+](=O)[O-]